**Conformers (calculated, gas phase, atoms numbered as in the SMILES, hydrogens last, ±0.1 kcal/mol)**

CC(=O)NCNC(=O)c1cccc(C(C)C)c1

conformer: shape, ΔE (kcal/mol)
1: C1-C2-N4-C5 -172°; C2-N4-C5-N6 68°; N4-C5-N6-C7 70°; C5-N6-C7-O8 8°; N6-C7-C9-C10 -17°, 0.00
2: C1-C2-N4-C5 -173°; C2-N4-C5-N6 69°; N4-C5-N6-C7 69°; C5-N6-C7-O8 7°; N6-C7-C9-C10 162°, 0.00
3: C1-C2-N4-C5 -173°; C2-N4-C5-N6 70°; N4-C5-N6-C7 67°; C5-N6-C7-O8 7°; N6-C7-C9-C10 160°, 0.05
4: C1-C2-N4-C5 -170°; C2-N4-C5-N6 66°; N4-C5-N6-C7 68°; C5-N6-C7-O8 8°; N6-C7-C9-C10 160°, 0.31
5: C1-C2-N4-C5 170°; C2-N4-C5-N6 -68°; N4-C5-N6-C7 -68°; C5-N6-C7-O8 -8°; N6-C7-C9-C10 -161°, 0.32

CC(=O)NCNC(=O)c1cccc(C)c1

1: C1-C2-N4-C5 -173°; C2-N4-C5-N6 68°; N4-C5-N6-C7 70°; C5-N6-C7-O8 7°; N6-C7-C9-C10 -17°, 0.00
2: C1-C2-N4-C5 173°; C2-N4-C5-N6 -68°; N4-C5-N6-C7 -69°; C5-N6-C7-O8 -8°; N6-C7-C9-C10 -163°, 0.10
3: C1-C2-N4-C5 -170°; C2-N4-C5-N6 66°; N4-C5-N6-C7 70°; C5-N6-C7-O8 11°; N6-C7-C9-C10 26°, 0.44
4: C1-C2-N4-C5 173°; C2-N4-C5-N6 -66°; N4-C5-N6-C7 -72°; C5-N6-C7-O8 -12°; N6-C7-C9-C10 -28°, 0.45
5: C1-C2-N4-C5 -175°; C2-N4-C5-N6 67°; N4-C5-N6-C7 71°; C5-N6-C7-O8 10°; N6-C7-C9-C10 -158°, 0.59

CC(=O)NCNC(=O)c1cccc(CN)c1

1: C1-C2-N4-C5 -173°; C2-N4-C5-N6 68°; N4-C5-N6-C7 69°; C5-N6-C7-O8 7°; N6-C7-C9-C10 163°, 0.00
2: C1-C2-N4-C5 -173°; C2-N4-C5-N6 68°; N4-C5-N6-C7 70°; C5-N6-C7-O8 8°; N6-C7-C9-C10 162°, 0.30
3: C1-C2-N4-C5 172°; C2-N4-C5-N6 -69°; N4-C5-N6-C7 -68°; C5-N6-C7-O8 -7°; N6-C7-C9-C10 22°, 0.68
4: C1-C2-N4-C5 -174°; C2-N4-C5-N6 66°; N4-C5-N6-C7 71°; C5-N6-C7-O8 10°; N6-C7-C9-C10 -155°, 0.93
5: C1-C2-N4-C5 174°; C2-N4-C5-N6 -66°; N4-C5-N6-C7 -70°; C5-N6-C7-O8 -12°; N6-C7-C9-C10 154°, 0.94

CC(=O)NCNC(=O)c1cccc(Cl)c1

1: C1-C2-N4-C5 -173°; C2-N4-C5-N6 69°; N4-C5-N6-C7 70°; C5-N6-C7-O8 7°; N6-C7-C9-C10 165°, 0.00
2: C1-C2-N4-C5 170°; C2-N4-C5-N6 -66°; N4-C5-N6-C7 -69°; C5-N6-C7-O8 -7°; N6-C7-C9-C10 -160°, 0.01
3: C1-C2-N4-C5 -175°; C2-N4-C5-N6 65°; N4-C5-N6-C7 72°; C5-N6-C7-O8 13°; N6-C7-C9-C10 26°, 0.31
4: C1-C2-N4-C5 -175°; C2-N4-C5-N6 65°; N4-C5-N6-C7 72°; C5-N6-C7-O8 11°; N6-C7-C9-C10 -154°, 0.43
5: C1-C2-N4-C5 -174°; C2-N4-C5-N6 65°; N4-C5-N6-C7 74°; C5-N6-C7-O8 12°; N6-C7-C9-C10 -155°, 0.44

CC(=O)NCNC(=O)c1cccc(F)c1

1: C1-C2-N4-C5 172°; C2-N4-C5-N6 -68°; N4-C5-N6-C7 -70°; C5-N6-C7-O8 -7°; N6-C7-C9-C10 16°, 0.00
2: C1-C2-N4-C5 171°; C2-N4-C5-N6 -66°; N4-C5-N6-C7 -68°; C5-N6-C7-O8 -7°; N6-C7-C9-C10 -160°, 0.33
3: C1-C2-N4-C5 -175°; C2-N4-C5-N6 65°; N4-C5-N6-C7 72°; C5-N6-C7-O8 11°; N6-C7-C9-C10 25°, 0.39
4: C1-C2-N4-C5 -170°; C2-N4-C5-N6 64°; N4-C5-N6-C7 71°; C5-N6-C7-O8 11°; N6-C7-C9-C10 18°, 0.44
5: C1-C2-N4-C5 -176°; C2-N4-C5-N6 66°; N4-C5-N6-C7 72°; C5-N6-C7-O8 11°; N6-C7-C9-C10 -156°, 0.70

CC(=O)Nc1cccc(C(=O)NCC(=O)O)c1

1: C1-C2-N4-C5 179°; C2-N4-C5-C6 171°; C8-C9-C10-O11 20°; C9-C10-N12-C13 172°; C10-N12-C13-C14 -74°, 0.00
2: C1-C2-N4-C5 -177°; C2-N4-C5-C6 -2°; C8-C9-C10-O11 161°; C9-C10-N12-C13 -171°; C10-N12-C13-C14 80°, 0.08
3: C1-C2-N4-C5 177°; C2-N4-C5-C6 0°; C8-C9-C10-O11 -21°; C9-C10-N12-C13 -178°; C10-N12-C13-C14 175°, 0.10
4: C1-C2-N4-C5 179°; C2-N4-C5-C6 3°; C8-C9-C10-O11 161°; C9-C10-N12-C13 -171°; C10-N12-C13-C14 92°, 0.20
5: C1-C2-N4-C5 -179°; C2-N4-C5-C6 169°; C8-C9-C10-O11 17°; C9-C10-N12-C13 175°; C10-N12-C13-C14 -68°, 1.03